# Reaction thermochemistry, computed (gas phase, 298.15 K, ±0.6 kcal/mol)

reaction	type	ΔH (kcal/mol)	Gibbs energy of reaction (kcal/mol)	log10 K
C#CCNC(=O)OCC#N + methane (C) = C#CCNC(=O)OCC + hydrogen cyanide (C#N)	exchange of groups with methane	2.6	2.5	-1.8
C#CCNC(=O)OCC#N + water (O) = C#CCNC(=O)OCC(N)=O	addition of water to the C≡N bond	-22.4	-10.2	7.4
C#CCNC(=O)OCC#N + water (O) = C#CCNC(=O)O + N#CCO	hydrolysis of the C(=O)-O bond	2.0	0.4	-0.3
C#CCNC(=O)OCC#N + chlorine (ClCl) = C#CC(Cl)NC(=O)OCC#N + hydrogen chloride (Cl)	chlorination of a saturated carbon	-27.4	-26.3	19.3
C#CCNC(=O)OCC(C)(C)C + methane (C) = acetylene (C#C) + CCNC(=O)OCC(C)(C)C	exchange of groups with methane	3.6	3.4	-2.5
C#CCNC(=O)OCC(C)(C)C + water (O) = C#CCNC(=O)O + CC(C)(C)CO	hydrolysis of the C(=O)-O bond	4.2	1.9	-1.4
C#CCNC(=O)OCC(C)(C)C + chlorine (ClCl) = C#CCNC(=O)OCC(C)(C)CCl + hydrogen chloride (Cl)	chlorination of a saturated carbon	-28.9	-28.4	20.8
C#CCNC(=O)OCC(C)(C)C + water (O) = aminomethylacetylene (C#CCN) + CC(C)(C)COC(=O)O	hydrolysis of the C(=O)-N bond	6.4	4.8	-3.5
C#CCNC(=O)OCCN + hydrogen ([H][H]) = C=CCNC(=O)OCCN	hydrogenation of the C#C bond to C=C	-42.6	-33.2	24.3
C#CCNC(=O)OCCN + water (O) = C#CCNC(=O)O + ethanolamine (NCCO)	hydrolysis of the C(=O)-O bond	2.0	0.8	-0.6
C#CCNC(=O)OCCN + methane (C) = acetylene (C#C) + CCNC(=O)OCCN	exchange of groups with methane	3.7	3.9	-2.9
C#CCNC(=O)OCCN + methane (C) = C#CCNC(=O)OCC + methylamine (CN)	exchange of groups with methane	4.5	2.7	-2.0
C#CCNC(=O)OCCl + water (O) = C#CCNC(=O)OCO + hydrogen chloride (Cl)	exchange of chlorine for hydroxyl	-2.9	-1.6	1.2
C#CCNC(=O)OCCl + chlorine (ClCl) = C#CCNC(=O)OC(Cl)Cl + hydrogen chloride (Cl)	chlorination of a saturated carbon	-25.4	-24.6	18.0
C#CCNC(=O)OCCl + water (O) = C#CCNC(=O)O + OCCl	hydrolysis of the C(=O)-O bond	0.7	-0.9	0.6
C#CCNC(=O)OCCl + hydrogen ([H][H]) = C=CCNC(=O)OCCl	hydrogenation of the C#C bond to C=C	-41.6	-32.0	23.4